**Heats of reaction, computed (isolated molecules, 298.15 K, from a machine-learned potential, ±0.6 kcal/mol)**

reaction: type, ΔH (kcal/mol), Gibbs energy of reaction (kcal/mol)
- ClCn1cnnn1 + Cl → Cn1cnnn1 + ClCl: reverse of the chlorination of a saturated carbon, 24.9, 24.1
- Cn1nc(Cl)c([N+](=O)[O-])n1 + O → Cn1ncc(Cl)n1 + O[N+](=O)[O-]: reverse of the nitration of the aromatic ring with nitric acid, 20.8, 19.5
- Cn1ncc([N+](=O)[O-])n1 + O → Cn1nccn1 + O[N+](=O)[O-]: reverse of the nitration of the aromatic ring with nitric acid, 24.1, 22.9
- Cn1nc([N+](=O)[O-])nc1C=O + O → Cn1ncnc1C=O + O[N+](=O)[O-]: reverse of the nitration of the aromatic ring with nitric acid, 21.0, 19.8